## Bond dissociation enthalpies, computed (isolated molecules, 298.15 K, some bonds left out, machine-learned potential, ±2 kJ/mol)

### COC(=O)CC(F)=C=O

bond	radicals formed	bond dissociation enthalpy (kJ/mol)
C-O	methyl radical, [CH3] + [O]C(=O)CC(F)=C=O	370
C-O	methoxy radical, C[O] + O=[C]CC(F)=C=O	420
C-C	CO[C]=O + [CH2]C(F)=C=O	288
C-C	[CH2]C(=O)OC + O=C=[C]F	366
C-F	COC(=O)C[C]=C=O + fluorine atom, [F]	422
C-H	[CH2]OC(=O)CC(F)=C=O + hydrogen atom, [H]	418
C-H	COC(=O)[CH]C(F)=C=O + hydrogen atom, [H]	333

### COC(C)=C=O

bond	radicals formed	bond dissociation enthalpy (kJ/mol)
C-O	methyl radical, [CH3] + CC([O])=C=O	197
C-O	methoxy radical, C[O] + C[C]=C=O	325
C-C	CO[C]=C=O + methyl radical, [CH3]	347
C-H	[CH2]OC(C)=C=O + hydrogen atom, [H]	407
C-H	[CH2]C(=C=O)OC + hydrogen atom, [H]	339

### COCC(=C=O)CC(C)C

bond	radicals formed	bond dissociation enthalpy (kJ/mol)
C-O	methyl radical, [CH3] + CC(C)CC(=C=O)C[O]	355
C-O	methoxy radical, C[O] + [CH2]C(=C=O)CC(C)C	316
C-C	[CH2]OC + CC(C)C[C]=C=O	364
C-C	COC[C]=C=O + [CH2]C(C)C	383
C-C	[CH2]C(=C=O)COC + isopropyl radical, C[CH]C	326
C-C	C[CH]CC(=C=O)COC + methyl radical, [CH3]	371
C-H	[CH2]OCC(=C=O)CC(C)C + hydrogen atom, [H]	404
C-H	CO[CH]C(=C=O)CC(C)C + hydrogen atom, [H]	373
C-H	COCC(=C=O)[CH]C(C)C + hydrogen atom, [H]	375
C-H	COCC(=C=O)C[C](C)C + hydrogen atom, [H]	405
C-H	[CH2]C(C)CC(=C=O)COC + hydrogen atom, [H]	425

### COCC(=C=O)CCC#N

bond	radicals formed	bond dissociation enthalpy (kJ/mol)
C-O	methyl radical, [CH3] + N#CCCC(=C=O)C[O]	360
C-O	methoxy radical, C[O] + [CH2]C(=C=O)CCC#N	321
C-C	[CH2]OC + N#CCC[C]=C=O	376
C-C	COC[C]=C=O + [CH2]CC#N	388
C-C	[CH2]C(=C=O)COC + [CH2]C#N	308
C-C	[CH2]CC(=C=O)COC + [C]#N	511
C-H	[CH2]OCC(=C=O)CCC#N + hydrogen atom, [H]	407
C-H	CO[CH]C(=C=O)CCC#N + hydrogen atom, [H]	377
C-H	COCC(=C=O)[CH]CC#N + hydrogen atom, [H]	383
C-H	COCC(=C=O)C[CH]C#N + hydrogen atom, [H]	394

### COCC(=C=O)CCO

bond	radicals formed	bond dissociation enthalpy (kJ/mol)
C-O	methyl radical, [CH3] + [O]CC(=C=O)CCO	353
C-O	methoxy radical, C[O] + [CH2]C(=C=O)CCO	323
C-C	[CH2]OC + O=C=[C]CCO	376
C-C	COC[C]=C=O + [CH2]CO	394
C-C	[CH2]C(=C=O)COC + [CH2]O	331
C-O	[CH2]CC(=C=O)COC + hydroxyl radical, [OH]	408
C-H	[CH2]OCC(=C=O)CCO + hydrogen atom, [H]	407
C-H	CO[CH]C(=C=O)CCO + hydrogen atom, [H]	382
C-H	COCC(=C=O)[CH]CO + hydrogen atom, [H]	389
C-H	COCC(=C=O)C[CH]O + hydrogen atom, [H]	394
O-H	COCC(=C=O)CC[O] + hydrogen atom, [H]	448

### COCC(=C=O)NC(C)=O

bond	radicals formed	bond dissociation enthalpy (kJ/mol)
C-O	methyl radical, [CH3] + CC(=O)NC(=C=O)C[O]	352
C-C	[CH2]OC + CC(=O)N[C]=C=O	333
C-N	COC[C]=C=O + CC([NH])=O	398
C-N	COCC([NH])=C=O + acetyl radical, C[C]=O	334
C-C	COCC(=C=O)N[C]=O + methyl radical, [CH3]	385
C-H	[CH2]OCC(=C=O)NC(C)=O + hydrogen atom, [H]	406
C-H	CO[CH]C(=C=O)NC(C)=O + hydrogen atom, [H]	349

### COCC(C)=C=O

bond	radicals formed	bond dissociation enthalpy (kJ/mol)
C-O	methyl radical, [CH3] + CC(=C=O)C[O]	357
C-O	methoxy radical, C[O] + [CH2]C(C)=C=O	314
C-C	[CH2]OC + C[C]=C=O	364
C-C	COC[C]=C=O + methyl radical, [CH3]	381
C-H	[CH2]OCC(C)=C=O + hydrogen atom, [H]	404
C-H	CO[CH]C(C)=C=O + hydrogen atom, [H]	374
C-H	[CH2]C(=C=O)COC + hydrogen atom, [H]	381

### COCCC(=C=O)c1ccc(N)cc1

bond	radicals formed	bond dissociation enthalpy (kJ/mol)
C-O	methyl radical, [CH3] + Nc1ccc(C(=C=O)CC[O])cc1	350
C-O	methoxy radical, C[O] + [CH2]CC(=C=O)c1ccc(N)cc1	360
C-C	[CH2]OC + [CH2]C(=C=O)c1ccc(N)cc1	317
C-C	[CH2]COC + Nc1ccc([C]=C=O)cc1	338
C-C	COCC[C]=C=O + Nc1cc[c]cc1	441
C-N	COCCC(=C=O)c1cc[c]cc1 + amino radical, [NH2]	435
C-H	[CH2]OCCC(=C=O)c1ccc(N)cc1 + hydrogen atom, [H]	403
C-H	CO[CH]CC(=C=O)c1ccc(N)cc1 + hydrogen atom, [H]	398
C-H	COC[CH]C(=C=O)c1ccc(N)cc1 + hydrogen atom, [H]	371
C-H	COCCC(=C=O)c1[c]cc(N)cc1 + hydrogen atom, [H]	468
C-H	COCCC(=C=O)c1c[c]c(N)cc1 + hydrogen atom, [H]	473
N-H	COCCC(=C=O)c1ccc([NH])cc1 + hydrogen atom, [H]	367